Heats of reaction (calculated, gas phase, 298.15 K, machine-learned potential, ±0.02 eV):

| reaction | type | ΔH (eV) | ΔG (eV) |
| --- | --- | --- | --- |
| CS(=O)(=O)CC(O)N=O ⇌ CS(=O)(=O)CC(=O)N=O + hydrogen ([H][H]) | loss of hydrogen from the alcohol | 1.106 | 0.696 |
| CS(=O)(=O)CC(O)N=O + chlorine (ClCl) ⇌ CS(=O)(=O)C(Cl)C(O)N=O + hydrogen chloride (Cl) | chlorination of a saturated carbon | -0.969 | -0.938 |
| CS(=O)(=O)CC(O)N=O + chlorine (ClCl) ⇌ CS(=O)(=O)CC(O)(Cl)N=O + hydrogen chloride (Cl) | chlorination of a saturated carbon | -1.222 | -1.170 |
| CS(=O)(=O)CC(O)N=O + methane (C) ⇌ CC(O)N=O + dimethyl sulfone (CS(C)(=O)=O) | exchange of groups with methane | 0.042 | -0.038 |
| CS(=O)(=O)CCN=O + methane (C) ⇌ CCS(C)(=O)=O + CN=O | exchange of groups with methane | 0.100 | 0.009 |
| CS(=O)(=O)CCN=O + chlorine (ClCl) ⇌ O=NCCS(=O)(=O)CCl + hydrogen chloride (Cl) | chlorination of a saturated carbon | -0.963 | -0.924 |
| CS(=O)(=O)CCN=O + chlorine (ClCl) ⇌ CS(=O)(=O)CC(Cl)N=O + hydrogen chloride (Cl) | chlorination of a saturated carbon | -1.093 | -1.061 |
| CS(=O)(=O)CCN=O + methane (C) ⇌ CCN=O + dimethyl sulfone (CS(C)(=O)=O) | exchange of groups with methane | 0.059 | -0.004 |
| CSC(C)N=O + hydrogen peroxide (OO) ⇌ CC(N=O)S(C)=O + water (O) | oxidation of the sulfur atom with hydrogen peroxide | -2.080 | -2.027 |
| CSC(C)N=O + methane (C) ⇌ ethane (CC) + CSCN=O | exchange of groups with methane | 0.286 | 0.249 |
| CSC(C)N=O + chlorine (ClCl) ⇌ CSC(CCl)N=O + hydrogen chloride (Cl) | chlorination of a saturated carbon | -1.121 | -1.103 |
| CSC(C)N=O + chlorine (ClCl) ⇌ CC(N=O)SCCl + hydrogen chloride (Cl) | chlorination of a saturated carbon | -1.150 | -1.123 |
| CSCCN=O + chlorine (ClCl) ⇌ CSCC(Cl)N=O + hydrogen chloride (Cl) | chlorination of a saturated carbon | -1.227 | -1.205 |
| CSCCN=O + chlorine (ClCl) ⇌ O=NCCSCCl + hydrogen chloride (Cl) | chlorination of a saturated carbon | -1.183 | -1.142 |
| CSCCN=O + methane (C) ⇌ CCN=O + dimethyl sulfide (CSC) | exchange of groups with methane | 0.073 | 0.012 |
| CSCCN=O + hydrogen peroxide (OO) ⇌ CS(=O)CCN=O + water (O) | oxidation of the sulfur atom with hydrogen peroxide | -2.281 | -2.213 |
| C[Si](C)(C)CCN=O + chlorine (ClCl) ⇌ C[Si](C)(C)CC(Cl)N=O + hydrogen chloride (Cl) | chlorination of a saturated carbon | -1.254 | -1.219 |
| C[Si](C)(C)CCN=O + chlorine (ClCl) ⇌ C[Si](C)(C)C(Cl)CN=O + hydrogen chloride (Cl) | chlorination of a saturated carbon | -1.203 | -1.177 |
| C[Si](C)(C)CCN=O + methane (C) ⇌ CCN=O + C[Si](C)(C)C | exchange of groups with methane | 0.026 | 0.008 |
| C[Si](C)(C)CCN=O + methane (C) ⇌ CC[Si](C)(C)C + CN=O | exchange of groups with methane | 0.235 | 0.138 |
| N#CC(CCl)N=O + water (O) ⇌ NC(=O)C(CCl)N=O | addition of water to the C≡N bond | -0.984 | -0.479 |
| N#CC(CCl)N=O ⇌ C=C(C#N)N=O + hydrogen chloride (Cl) | loss of hydrogen chloride | 0.359 | -0.072 |
| N#CC(CCl)N=O + methane (C) ⇌ CC(C#N)N=O + chloromethane (CCl) | exchange of groups with methane | 0.016 | -0.040 |
| N#CC(CCl)N=O + chlorine (ClCl) ⇌ N#CC(N=O)C(Cl)Cl + hydrogen chloride (Cl) | chlorination of a saturated carbon | -1.032 | -1.003 |